Computed positions (Å), a relaxed molecule. Atoms in the order of the SMILES, hydrogens last

atom x y z
C1 -3.108 -2.234 2.936
C2 -2.014 -1.496 2.760
C3 -0.936 -1.834 1.770
C4 0.305 -2.300 2.508
O5 1.401 -1.836 2.320
N6 -0.585 -0.710 0.939
C7 -1.442 -0.347 -0.077
C8 -1.170 0.415 -1.155
C9 0.104 1.035 -1.507
C10 1.069 1.404 -0.558
C11 2.265 1.989 -0.944
C12 2.523 2.228 -2.294
C13 3.760 2.830 -2.694
N14 4.760 3.317 -3.018
C15 1.565 1.888 -3.252
C16 0.375 1.304 -2.857
H17 -3.288 -3.121 2.341
H18 -3.852 -1.971 3.674
H19 -1.847 -0.597 3.342
H20 -1.268 -2.707 1.187
H21 0.134 -3.111 3.234
H22 0.407 -0.648 0.760
H23 -2.450 -0.724 0.046
H24 -1.981 0.551 -1.856
H25 0.869 1.279 0.496
H26 2.998 2.273 -0.202
H27 1.763 2.082 -4.297
H28 -0.363 1.042 -3.603

SMILES: C=C[C@H](C=O)N/C=C\c1ccc(C#N)cc1